# Computed reaction enthalpies from bond strengths (isolated molecules, 298.15 K, bond dissociation enthalpies in kJ/mol, ±1.9 kJ/mol)

BrCOCBr + CCl → C + ClC(Br)OCBr: ΔH -3 kJ/mol
  broken: H-C in BrCOCBr 413, C-Cl in CCl 350
  formed: H-C in C 438, C-Cl in ClC(Br)OCBr 328

C#CCCOCC(=O)O + F → C#CCF + COCC(=O)O: ΔH 78 kJ/mol
  broken: C-C in C#CCCOCC(=O)O 323, F-H in F 570
  formed: C-F in C#CCF 408, C-H in COCC(=O)O 407

C#CCCOCOC + [H][H] → C#CC + COCOC: ΔH -34 kJ/mol
  broken: C-C in C#CCCOCOC 320, H-H in [H][H] 435
  formed: C-H in C#CC 383, C-H in COCOC 406

C#CCOCBr + CCl → CCOCBr + C#CCl: ΔH 24 kJ/mol
  broken: C-C in C#CCOCBr 508, C-Cl in CCl 350
  formed: C-C in CCOCBr 375, C-Cl in C#CCl 459